Enthalpies of isomers of C12H21NO2S2 (computed, isolated molecules, 298.15 K, from a machine-learned potential, ±0.012 eV)

| isomer | ΔH relative to the lowest isomer listed (eV) |
| --- | --- |
| C[C@H]1C[C@](C)(S)C[C@@H]1C(=O)O[C@H]1CCSCN1 | 0.000 |
| C[C@H]1C[C@](C)(S)C[C@H]1C(=O)O[C@@H]1CCSCN1 | 0.071 |
| C[C@H]1C[C@](C)(S)C[C@@H]1C(=O)O[C@@H]1CCSCN1 | 0.136 |
| C[C@H]1C[C@](C)(S)C[C@H]1C(=O)O[C@H]1CCSCN1 | 0.170 |